**Proton affinities, calculated (isolated molecules, 298.15 K, from a machine-learned potential, ±0.6 kcal/mol)**

COC(=O)c1cc2ccc(C(N)=O)cc2o1:

| ion formed | atom | proton affinity (kcal/mol) |
| --- | --- | --- |
| COC(=O)c1cc2ccc(C(N)=[OH+])cc2o1 | O | 213.9 |
| COC(=[OH+])c1cc2ccc(C(N)=O)cc2o1 | O | 204.6 |
| C[OH+]C(=O)c1cc2ccc(C(N)=O)cc2o1 | O | 183.4 |

COC(=O)c1cc2ccc(C)cc2o1:

| ion formed | atom | proton affinity (kcal/mol) |
| --- | --- | --- |
| COC(=[OH+])c1cc2ccc(C)cc2o1 | O | 209.0 |
| C[OH+]C(=O)c1cc2ccc(C)cc2o1 | O | 187.1 |